## Computed conformers (isolated molecules, atoms numbered as in the SMILES, hydrogens last, ±0.1 kcal/mol)

### CO[C@H]1O[C@@H]1c1ccc(F)cc1

conformer	shape	energy above the lowest (kcal/mol)
1	C1-O2-C3-O4 78°; O4-C5-C6-C7 164°	0.00
2	C1-O2-C3-O4 -169°; O4-C5-C6-C7 163°	2.05

### CC(C)(C)[C@H]1CC(=O)N(c2ccccc2)C1

conformer	shape	energy above the lowest (kcal/mol)
1	C1-C2-C5-C6 -58°; C7-N9-C10-C11 161°	0.00
2	C1-C2-C5-C6 62°; C7-N9-C10-C11 13°	0.31

### CSCc1cncc(C(N)=O)n1

conformer	shape	energy above the lowest (kcal/mol)
1	C1-S2-C3-C4 -64°; S2-C3-C4-C5 -75°; C7-C8-C9-N10 179°; C8-C9-N10-H20 178°	0.00
2	C1-S2-C3-C4 67°; S2-C3-C4-C5 -103°; C7-C8-C9-N10 178°; C8-C9-N10-H20 -2°	0.45
3	C1-S2-C3-C4 -179°; S2-C3-C4-C5 80°; C7-C8-C9-N10 -179°; C8-C9-N10-H20 179°	1.55
4	C1-S2-C3-C4 64°; S2-C3-C4-C5 79°; C7-C8-C9-N10 36°; C8-C9-N10-H20 174°	6.75
5	C1-S2-C3-C4 -66°; S2-C3-C4-C5 -79°; C7-C8-C9-N10 31°; C8-C9-N10-H20 22°	7.15

### C=C[C@H](CC#N)S/C=C/c1cccs1

conformer	shape	energy above the lowest (kcal/mol)
1	C1-C2-C3-C4 11°; C2-C3-C4-C5 63°; C2-C3-S7-C8 62°; C3-S7-C8-C9 136°; C8-C9-C10-C11 175°	0.00
2	C1-C2-C3-C4 -127°; C2-C3-C4-C5 64°; C2-C3-S7-C8 -62°; C3-S7-C8-C9 -141°; C8-C9-C10-C11 -176°	0.23
3	C1-C2-C3-C4 6°; C2-C3-C4-C5 67°; C2-C3-S7-C8 -165°; C3-S7-C8-C9 -135°; C8-C9-C10-C11 -175°	0.76
4	C1-C2-C3-C4 -119°; C2-C3-C4-C5 67°; C2-C3-S7-C8 -175°; C3-S7-C8-C9 -137°; C8-C9-C10-C11 -175°	0.76
5	C1-C2-C3-C4 11°; C2-C3-C4-C5 64°; C2-C3-S7-C8 64°; C3-S7-C8-C9 136°; C8-C9-C10-C11 -13°	1.09

### COS(=O)(=O)c1cccc(N(C)C)c1

conformer	shape	energy above the lowest (kcal/mol)
1	C1-O2-S3-O4 -42°; O2-S3-C6-C7 -102°; C9-C10-N11-C12 -18°	0.00
2	C1-O2-S3-O4 -42°; O2-S3-C6-C7 -101°; C9-C10-N11-C12 167°	0.08
3	C1-O2-S3-O4 174°; O2-S3-C6-C7 -73°; C9-C10-N11-C12 -163°	0.09
4	C1-O2-S3-O4 -173°; O2-S3-C6-C7 71°; C9-C10-N11-C12 -165°	0.18
5	C1-O2-S3-O4 63°; O2-S3-C6-C7 -86°; C9-C10-N11-C12 -16°	1.25

### C=C(/C=C\O)OC

conformer	shape	energy above the lowest (kcal/mol)
1	C1-C2-C3-C4 -180°; C3-C4-O5-H12 0°; C1-C2-O6-C7 0°	0.00
2	C1-C2-C3-C4 -41°; C3-C4-O5-H12 -3°; C1-C2-O6-C7 -2°	3.61
3	C1-C2-C3-C4 1°; C3-C4-O5-H12 179°; C1-C2-O6-C7 0°	6.27
4	C1-C2-C3-C4 46°; C3-C4-O5-H12 0°; C1-C2-O6-C7 -142°	6.88
5	C1-C2-C3-C4 180°; C3-C4-O5-H12 180°; C1-C2-O6-C7 0°	7.74